Calculated conformers of C[C@]12CCC[C@H](F)[C@H]1N[C@@H](S)OC2 (isolated molecules, atoms numbered as in the SMILES, hydrogens last, ±0.4 kJ/mol)

{"conformer": "1", "shape": "N9-C10-S11-H27 53°; C1 on C2 axial; C13 on C2 equatorial; F7 on C6 axial; N9 on C8 axial; C1 on C2 equatorial; C3 on C2 axial; C6 on C8 equatorial; S11 on C10 equatorial", "relative_energy_kj_per_mol": 0.0}
{"conformer": "2", "shape": "N9-C10-S11-H27 -158°; C1 on C2 axial; C13 on C2 equatorial; F7 on C6 axial; N9 on C8 axial; C1 on C2 equatorial; C3 on C2 axial; C6 on C8 equatorial; S11 on C10 equatorial", "relative_energy_kj_per_mol": 3.9}
{"conformer": "3", "shape": "N9-C10-S11-H27 -172°", "relative_energy_kj_per_mol": 19.4}
{"conformer": "4", "shape": "N9-C10-S11-H27 65°", "relative_energy_kj_per_mol": 20.6}
{"conformer": "5", "shape": "N9-C10-S11-H27 -59°", "relative_energy_kj_per_mol": 23.5}